A relaxed molecule: calculated positions (Å); atoms in no particular order

C1: at (-2.727, -1.174, -1.938)
H2: at (-3.277, -1.464, -2.798)
C3: at (0.047, 0.061, -0.190)
H4: at (2.916, -0.120, 0.917)
C5: at (-1.333, -0.445, 0.214)
C6: at (0.870, 0.463, 1.002)
H7: at (2.644, 1.508, 1.565)
H8: at (-0.033, 0.919, -0.860)
C9: at (-2.112, -0.849, -0.954)
C10: at (2.340, 0.796, 0.805)
H11: at (-1.231, -1.287, 0.899)
H12: at (-1.862, 0.332, 0.762)
Cl13: at (2.729, 1.470, -0.794)
H14: at (0.597, -0.694, -0.757)
O15: at (0.430, 0.485, 2.129)

Bonds of each atom but hydrogen, with their lengths:
C1: H2 1.061, C9 1.205
C3: C5 1.524, C6 1.503, H8 1.092, H14 1.093
C5: C3 1.524, C9 1.461, H11 1.090, H12 1.088
C6: C3 1.503, C10 1.520, O15 1.210
C9: C1 1.205, C5 1.461
C10: H4 1.088, C6 1.520, H7 1.085, Cl13 1.778
Cl13: C10 1.778
O15: C6 1.210

Double bond: C6=O15
Triple bond: C1#C9

SMILES: C#CCCC(=O)CCl

Atoms in the order of the SMILES: C1, C9, C5, C3, C6, O15, C10, Cl13